**Computed geometry (isolated molecules, Å, at the energy minimum)**

**CC(C)(C)c1ccnc(C(=O)O)n1, C9H12N2O2**

Rotational constants (GHz): 1.523, 0.526, 0.427

25
C9H12N2O2
C -1.02 2.36 -0.37
C -1.05 0.94 0.18
C -1.19 0.98 1.70
C -2.25 0.18 -0.42
C 0.21 0.17 -0.17
C 1.28 0.70 -0.88
C 2.37 -0.12 -1.12
N 2.41 -1.38 -0.69
C 1.34 -1.79 -0.01
C 1.40 -3.23 0.49
O 0.52 -3.75 1.11
O 2.54 -3.85 0.15
N 0.25 -1.10 0.27
H -1.95 2.87 -0.10
H -0.94 2.37 -1.46
H -0.20 2.94 0.04
H -2.11 1.49 1.97
H -0.35 1.51 2.15
H -1.22 -0.03 2.11
H -3.17 0.70 -0.16
H -2.29 -0.83 -0.03
H -2.18 0.14 -1.51
H 1.27 1.71 -1.25
H 3.23 0.23 -1.67
H 3.07 -3.21 -0.34

**C=Cc1ncccc1N, C7H8N2**

Rotational constants (GHz): 2.613, 1.627, 1.007

17
C7H8N2
C 2.13 -1.71 -1.01
C 0.96 -1.09 -1.16
C 0.28 -0.36 -0.08
N 0.69 -0.58 1.17
C 0.08 0.04 2.17
C -0.98 0.92 1.98
C -1.41 1.17 0.69
C -0.77 0.54 -0.38
N -1.20 0.75 -1.69
H 2.64 -1.69 -0.06
H 2.59 -2.25 -1.83
H 0.46 -1.13 -2.12
H 0.45 -0.17 3.17
H -1.46 1.39 2.82
H -2.23 1.85 0.50
H -1.77 1.57 -1.79
H -0.46 0.75 -2.38